**Reaction enthalpies from bond strengths (computed, isolated molecules, 298.15 K, bond dissociation enthalpies in kJ/mol, ±2 kJ/mol)**

CCC(O)C(C)O + N → CCN + CC(O)CO; broken C-C in CCC(O)C(C)O 363.5, N-H in N 448.6; formed C-N in CCN 356.1, C-H in CC(O)CO 402.9; ΔH 812.1 - 759.0 = 53.1 kJ/mol

CC(=O)N=CC(=O)O + N → NCC(=O)N=CC(=O)O + [H][H]; broken C-H in CC(=O)N=CC(=O)O 405.4, N-H in N 448.6; formed C-N in NCC(=O)N=CC(=O)O 330.4, H-H in [H][H] 435.4; ΔH 854.0 - 765.8 = 88.2 kJ/mol